**Conformers (calculated, gas phase, atoms numbered as in the SMILES, hydrogens last, from a machine-learned potential, ±0.004 eV)**

CCCC(=O)C[C@@H](O)CC(=O)O:

conformer: shape | energy above the lowest (eV)
- 1: C1-C2-C3-C4 71°; C2-C3-C4-O5 10°; C3-C4-C6-C7 168°; C4-C6-C7-O8 59°; C6-C7-O8-H23 -55°; hydrogen bond O8-H···O5 1.96 Å; hydrogen bond O12-H···O8 1.80 Å | 0.000
- 2: C1-C2-C3-C4 71°; C2-C3-C4-O5 10°; C3-C4-C6-C7 100°; C4-C6-C7-O8 -57°; C6-C7-O8-H23 -178°; hydrogen bond O8-H···O11 2.04 Å | 0.002
- 3: C1-C2-C3-C4 -179°; C2-C3-C4-O5 -3°; C3-C4-C6-C7 -178°; C4-C6-C7-O8 169°; C6-C7-O8-H23 -176°; hydrogen bond O8-H···O11 2.08 Å | 0.005
- 4: C1-C2-C3-C4 -60°; C2-C3-C4-O5 107°; C3-C4-C6-C7 166°; C4-C6-C7-O8 59°; C6-C7-O8-H23 -55°; hydrogen bond O8-H···O5 1.95 Å; hydrogen bond O12-H···O8 1.80 Å | 0.025
- 5: C1-C2-C3-C4 -179°; C2-C3-C4-O5 2°; C3-C4-C6-C7 -177°; C4-C6-C7-O8 165°; C6-C7-O8-H23 68°; hydrogen bond O8-H···O11 2.09 Å | 0.035

COC[C@@H]1O[C@H]1C(C)=O:

- 1: C1-O2-C3-C4 -180°; O2-C3-C4-O5 -88°; O5-C6-C7-C8 13° | 0.000
- 2: C1-O2-C3-C4 -71°; O2-C3-C4-O5 168°; O5-C6-C7-C8 12° | 0.010
- 3: C1-O2-C3-C4 176°; O2-C3-C4-O5 164°; O5-C6-C7-C8 15° | 0.014
- 4: C1-O2-C3-C4 -79°; O2-C3-C4-O5 -84°; O5-C6-C7-C8 13° | 0.063

19
COC[C@@H]1O[C@H]1C(C)=O conformer 1, 0.000 eV
C -0.57 -3.22 1.43
O -0.87 -1.94 0.92
C 0.29 -1.24 0.56
C -0.11 0.09 0.03
O -0.40 0.18 -1.36
C 0.78 0.82 -0.88
C 0.80 2.32 -0.88
C -0.50 3.04 -1.08
O 1.85 2.89 -0.71
H -0.05 -3.83 0.69
H -1.51 -3.70 1.69
H 0.06 -3.14 2.33
H 0.94 -1.11 1.44
H 0.85 -1.78 -0.21
H -0.80 0.66 0.66
H 1.72 0.36 -1.16
H -0.84 2.86 -2.11
H -1.28 2.64 -0.43
H -0.36 4.10 -0.91

19
COC[C@@H]1O[C@H]1C(C)=O conformer 2, 0.010 eV
C -1.36 -0.52 -2.23
O -0.03 -0.99 -2.36
C 0.48 -1.52 -1.16
C 0.75 -0.45 -0.13
O 1.02 -0.91 1.18
C -0.20 -0.20 0.96
C -0.31 1.17 1.56
C 0.94 1.80 2.10
O -1.40 1.70 1.59
H -1.43 0.35 -1.57
H -2.01 -1.31 -1.83
H -1.70 -0.24 -3.22
H -0.20 -2.27 -0.73
H 1.42 -2.01 -1.42
H 1.38 0.37 -0.47
H -1.10 -0.79 1.01
H 1.74 1.77 1.36
H 1.29 1.23 2.96
H 0.72 2.83 2.38

19
COC[C@@H]1O[C@H]1C(C)=O conformer 3, 0.014 eV
C 1.92 -2.83 -0.31
O 0.95 -1.87 0.06
C 0.87 -0.84 -0.89
C -0.25 0.07 -0.47
O -0.27 1.35 -1.08
C 0.04 1.28 0.32
C -0.98 1.83 1.26
C -2.36 2.10 0.73
O -0.66 2.06 2.41
H 1.67 -3.30 -1.26
H 1.93 -3.58 0.47
H 2.91 -2.38 -0.38
H 1.80 -0.27 -0.96
H 0.65 -1.24 -1.89
H -1.22 -0.40 -0.36
H 1.07 1.48 0.59
H -2.31 2.94 0.04
H -2.74 1.25 0.17
H -3.02 2.33 1.56

19
COC[C@@H]1O[C@H]1C(C)=O conformer 4, 0.063 eV
C -1.17 2.85 -0.47
O -0.43 2.13 -1.44
C -0.69 0.75 -1.41
C 0.04 0.04 -0.31
O 1.39 -0.33 -0.57
C 0.42 -1.37 -0.46
C 0.49 -2.27 0.73
C 1.39 -1.85 1.86
O -0.15 -3.30 0.73
H -0.96 3.90 -0.64
H -0.87 2.58 0.54
H -2.24 2.67 -0.58
H -1.76 0.56 -1.32
H -0.34 0.34 -2.36
H -0.12 0.41 0.70
H 0.16 -1.87 -1.39
H 1.17 -0.84 2.18
H 2.42 -1.86 1.52
H 1.26 -2.54 2.69

C=CC[C@@H](C)OC(=O)C[SiH3]:

- 1: C1-C2-C3-C4 119°; C2-C3-C4-C5 -179°; C3-C4-O6-C7 99°; C4-O6-C7-O8 3°; O6-C7-C9-Si10 88° | 0.000
- 2: C1-C2-C3-C4 117°; C2-C3-C4-C5 174°; C3-C4-O6-C7 153°; C4-O6-C7-O8 1°; O6-C7-C9-Si10 90° | 0.030
- 3: C1-C2-C3-C4 116°; C2-C3-C4-C5 -180°; C3-C4-O6-C7 100°; C4-O6-C7-O8 3°; O6-C7-C9-Si10 -87° | 0.031
- 4: C1-C2-C3-C4 121°; C2-C3-C4-C5 -58°; C3-C4-O6-C7 81°; C4-O6-C7-O8 2°; O6-C7-C9-Si10 89° | 0.031
- 5: C1-C2-C3-C4 106°; C2-C3-C4-C5 63°; C3-C4-O6-C7 81°; C4-O6-C7-O8 2°; O6-C7-C9-Si10 87° | 0.042

NCCOCOCC(F)F:

- 1: H11-N1-C2-C3 56°; N1-C2-C3-O4 -63°; C2-C3-O4-C5 175°; C3-O4-C5-O6 -69°; O4-C5-O6-C7 -64° | 0.000
- 2: H11-N1-C2-C3 -174°; N1-C2-C3-O4 61°; C2-C3-O4-C5 104°; C3-O4-C5-O6 -67°; O4-C5-O6-C7 -68° | 0.044
- 3: H11-N1-C2-C3 169°; N1-C2-C3-O4 -179°; C2-C3-O4-C5 -175°; C3-O4-C5-O6 -65°; O4-C5-O6-C7 -66° | 0.048
- 4: H11-N1-C2-C3 167°; N1-C2-C3-O4 -176°; C2-C3-O4-C5 -97°; C3-O4-C5-O6 72°; O4-C5-O6-C7 67° | 0.080
- 5: H11-N1-C2-C3 -52°; N1-C2-C3-O4 58°; C2-C3-O4-C5 98°; C3-O4-C5-O6 -68°; O4-C5-O6-C7 -68° | 0.096

CN(C)[C@@H]1C[C@@H]2CC[C@@]2(NC[C@H]2CC[C@@H]3CCOCC[C@@H]32)C1:

- 1: C1-N2-C4-C5 -175°; C8-C9-N10-C11 80°; C9-N10-C11-C12 -176°; N10-C11-C12-C13 67° | 0.000
- 2: C1-N2-C4-C5 -57°; C8-C9-N10-C11 79°; C9-N10-C11-C12 179°; N10-C11-C12-C13 -59° | 0.036
- 3: C1-N2-C4-C5 -55°; C8-C9-N10-C11 61°; C9-N10-C11-C12 53°; N10-C11-C12-C13 69° | 0.083
- 4: C1-N2-C4-C5 -55°; C8-C9-N10-C11 63°; C9-N10-C11-C12 55°; N10-C11-C12-C13 67° | 0.104
- 5: C1-N2-C4-C5 -64°; C8-C9-N10-C11 84°; C9-N10-C11-C12 -171°; N10-C11-C12-C13 65° | 0.114

CN(C)[C@@H]1C[C@H]2CC[C@@]2(NC[C@@H]2CC[C@@H]3CCOCC[C@@H]32)C1:

- 1: C1-N2-C4-C5 178°; C8-C9-N10-C11 -162°; C9-N10-C11-C12 168°; N10-C11-C12-C13 -71° | 0.000
- 2: C1-N2-C4-C5 -61°; C8-C9-N10-C11 -43°; C9-N10-C11-C12 -175°; N10-C11-C12-C13 178° | 0.003
- 3: C1-N2-C4-C5 52°; C8-C9-N10-C11 78°; C9-N10-C11-C12 179°; N10-C11-C12-C13 -178° | 0.012
- 4: C1-N2-C4-C5 -61°; C8-C9-N10-C11 -157°; C9-N10-C11-C12 -136°; N10-C11-C12-C13 52° | 0.059
- 5: C1-N2-C4-C5 177°; C8-C9-N10-C11 -63°; C9-N10-C11-C12 175°; N10-C11-C12-C13 -64° | 0.065